## Calculated acidities (isolated molecules, 298.15 K, ±0.4 kcal/mol)

### CC(=O)NC[N+](=O)[O-]

ion formed,atom,deprotonation enthalpy (kcal/mol)
CC(=O)[N-]C[N+](=O)[O-],N,344.4
CC(=O)N[CH-][N+](=O)[O-],C,344.8
[CH2-]C(=O)NC[N+](=O)[O-],C,362.7

### CC(C)(C)CCO

ion formed,atom,deprotonation enthalpy (kcal/mol)
CC(C)(C)CC[O-],O,373.6